Calculated bonds broken and formed (gas phase, 298.15 K, bond dissociation enthalpies in kcal/mol, ±0.5 kcal/mol):

COC(=O)C(C)C[N+](=O)[O-] + CCl -> CCC(C[N+](=O)[O-])C(=O)OC + Cl; broken C-H in COC(=O)C(C)C[N+](=O)[O-] 102.7, C-Cl in CCl 83.6; formed C-C in CCC(C[N+](=O)[O-])C(=O)OC 90.8, H-Cl in Cl 103.0; ΔH 186.3 - 193.8 = -7.5 kcal/mol

C#Cc1ccc(C(N)=O)o1 + [H][H] -> C#C + NC(=O)c1ccco1; broken C-C in C#Cc1ccc(C(N)=O)o1 146.5, H-H in [H][H] 104.1; formed C-H in C#C 133.2, C-H in NC(=O)c1ccco1 119.8; ΔH 250.6 - 253.0 = -2.4 kcal/mol

CCC(=O)C=CCN(C)C + C -> CCC=CC(=O)CC + CNC; broken C-N in CCC(=O)C=CCN(C)C 62.3, C-H in C 104.7; formed C-C in CCC=CC(=O)CC 72.4, N-H in CNC 93.8; ΔH 167.0 - 166.2 = 0.8 kcal/mol